Bond strengths of C#Cc1cnc(C(N)=O)nc1, computed (gas phase, 298.15 K, ±0.5 kcal/mol)

{"bond": "C-C", "radicals_formed": "[C]#C + NC(=O)c1nc[c]cn1", "bond_dissociation_enthalpy_kcal_per_mol": 140.9}
{"bond": "C-H", "radicals_formed": "[C]#Cc1cnc(C(N)=O)nc1 + [H]", "bond_dissociation_enthalpy_kcal_per_mol": 132.8}
{"bond": "N-H", "radicals_formed": "C#Cc1cnc(C([NH])=O)nc1 + [H]", "bond_dissociation_enthalpy_kcal_per_mol": 115.7}
{"bond": "C-H", "radicals_formed": "C#Cc1[c]nc(C(N)=O)nc1 + [H]", "bond_dissociation_enthalpy_kcal_per_mol": 107.6}
{"bond": "C-N", "radicals_formed": "C#Cc1cnc([C]=O)nc1 + [NH2]", "bond_dissociation_enthalpy_kcal_per_mol": 101.9}
{"bond": "C-C", "radicals_formed": "C#Cc1cn[c]nc1 + N[C]=O", "bond_dissociation_enthalpy_kcal_per_mol": 96.6}